Enthalpies of isomers of C7H14N2O2S (computed, gas phase, 298.15 K, machine-learned potential, ±2 kJ/mol)

isomer: enthalpy above the lowest of these (kJ/mol)
- NS(=O)(=O)[C@H]1CN[C@@H]2CCC[C@@H]21: 10
- NS(=O)(=O)[C@]12CCC[C@H]1NCC2: 0